## Calculated geometry (isolated molecules, Å, at the energy minimum)

### CC(=O)O/C=C/C=C\C=C\CCl, C9H11ClO2

23
C9H11ClO2
C -1.354 4.663 1.427
C -1.656 3.716 0.309
O -2.392 3.920 -0.615
O -0.963 2.553 0.478
C -1.136 1.580 -0.479
C -0.472 0.425 -0.372
C -0.629 -0.620 -1.359
C -0.007 -1.818 -1.354
C 0.934 -2.281 -0.356
C 1.547 -3.472 -0.422
C 2.525 -3.933 0.593
Cl 1.927 -5.408 1.434
H -1.908 5.582 1.277
H -0.285 4.867 1.452
H -1.627 4.208 2.376
H -1.821 1.831 -1.275
H 0.191 0.287 0.471
H -1.312 -0.407 -2.173
H -0.219 -2.505 -2.164
H 1.156 -1.634 0.485
H 1.335 -4.149 -1.242
H 3.475 -4.220 0.150
H 2.692 -3.182 1.359

Rotational constants (GHz): 2.276, 0.181, 0.171

### C=CON[C@H]1c2nc(C(N)=O)oc2CCNC[C@@H]1C(F)(F)F, C12H15F3N4O3

37
C12H15F3N4O3
C 0.578 -2.944 -2.615
C 1.256 -1.884 -2.190
O 0.918 -0.621 -2.598
N 1.428 0.347 -1.672
C 0.271 0.910 -0.947
C -0.376 -0.186 -0.174
N -1.572 -0.756 -0.580
C -1.787 -1.696 0.284
C -2.937 -2.641 0.310
N -3.802 -2.423 -0.704
O -3.056 -3.494 1.165
O -0.847 -1.801 1.240
C 0.063 -0.830 0.937
C 1.186 -0.622 1.882
C 0.883 0.482 2.900
N 1.112 1.816 2.363
C 0.212 2.280 1.309
C 0.820 2.080 -0.097
C 0.697 3.365 -0.883
F 1.201 3.245 -2.125
F 1.353 4.371 -0.297
F -0.579 3.751 -1.019
H 0.908 -3.929 -2.331
H -0.286 -2.839 -3.254
H 2.116 -1.924 -1.536
H 1.786 1.068 -2.292
H -0.484 1.276 -1.649
H -4.599 -3.023 -0.795
H -3.603 -1.714 -1.387
H 2.091 -0.367 1.330
H 1.361 -1.560 2.407
H 1.557 0.366 3.749
H -0.142 0.342 3.269
H 1.095 2.477 3.124
H 0.064 3.347 1.463
H -0.775 1.812 1.363
H 1.890 1.920 0.048

Rotational constants (GHz): 0.409, 0.195, 0.171